Distorted molecules: calculated forces (eV/Å, ±0.009) and positions (Å); atoms in the order of the SMILES, hydrogens last

O=C(Cl)/C=C\[C@H](O)CF

Energy above the relaxed shape: 0.31 eV

| atom | Fx (eV/Å) | Fy (eV/Å) | Fz (eV/Å) | x (Å) | y (Å) | z (Å) |
| --- | --- | --- | --- | --- | --- | --- |
| O1 | 0.00 | 0.04 | 0.01 | -1.65 | 0.55 | -1.42 |
| C2 | -0.03 | -0.04 | -0.03 | -1.03 | 1.55 | -1.22 |
| Cl3 | 0.00 | 0.00 | 0.00 | -1.53 | 3.08 | -1.98 |
| C4 | -0.01 | -0.02 | 0.02 | 0.15 | 1.71 | -0.36 |
| C5 | 0.07 | -0.01 | -0.07 | 0.56 | 0.77 | 0.50 |
| C6 | 0.06 | 0.04 | 0.84 | -0.04 | -0.58 | 0.74 |
| O7 | -0.10 | 0.15 | 0.64 | 0.36 | -0.97 | 2.04 |
| C8 | -2.16 | 1.17 | -4.77 | 0.51 | -1.59 | -0.19 |
| F9 | -0.02 | -0.75 | 0.77 | -0.02 | -2.82 | 0.06 |
| H10 | 0.00 | 0.00 | 0.01 | 0.67 | 2.66 | -0.43 |
| H11 | -0.01 | 0.00 | 0.00 | 1.43 | 0.98 | 1.11 |
| H12 | 0.06 | -0.07 | -0.09 | -1.13 | -0.54 | 0.66 |
| H13 | -0.01 | 0.05 | 0.04 | 0.08 | -1.88 | 2.16 |
| H14 | 1.22 | -0.19 | 0.47 | 1.56 | -1.62 | -0.27 |
| H15 | 0.91 | -0.38 | 2.15 | 0.11 | -1.32 | -1.29 |

Cc1ccc(C[C@](O)(C#N)CN)cc1

Energy above the relaxed shape: 1.03 eV

| atom | Fx (eV/Å) | Fy (eV/Å) | Fz (eV/Å) | x (Å) | y (Å) | z (Å) |
| --- | --- | --- | --- | --- | --- | --- |
| C1 | -0.29 | 0.37 | -2.26 | 0.20 | 4.13 | 1.16 |
| C2 | -0.52 | 0.64 | 0.78 | -0.05 | 2.65 | 0.96 |
| C3 | -0.69 | 2.67 | -1.45 | 0.66 | 1.69 | 1.71 |
| C4 | 0.23 | -3.65 | 0.59 | 0.39 | 0.41 | 1.58 |
| C5 | 2.02 | -1.30 | 1.36 | -0.65 | -0.07 | 0.75 |
| C6 | -3.07 | 1.02 | -2.81 | -0.88 | -1.55 | 0.64 |
| C7 | 1.71 | 1.03 | 0.47 | -0.03 | -2.26 | -0.40 |
| O8 | -0.11 | -1.74 | -0.43 | -0.45 | -3.55 | -0.49 |
| C9 | 0.61 | -0.25 | 0.17 | 1.39 | -2.23 | 0.12 |
| N10 | -0.72 | 0.07 | -0.31 | 2.49 | -2.24 | 0.52 |
| C11 | -0.17 | -1.59 | 2.14 | 0.01 | -1.63 | -1.81 |
| N12 | -1.67 | -0.22 | -2.72 | 0.79 | -2.53 | -2.62 |
| C13 | -2.93 | 0.67 | -1.71 | -1.34 | 0.85 | 0.06 |
| C14 | 2.15 | -2.35 | 1.59 | -1.09 | 2.22 | 0.16 |
| H15 | -0.61 | -0.13 | 0.50 | -0.34 | 4.61 | 1.95 |
| H16 | 0.78 | -0.05 | 0.06 | 1.23 | 4.35 | 1.35 |
| H17 | 0.31 | -0.63 | 1.26 | -0.07 | 4.68 | 0.20 |
| H18 | 1.38 | 0.40 | 1.22 | 1.45 | 2.05 | 2.29 |
| H19 | -0.73 | 0.63 | -0.53 | 1.02 | -0.33 | 2.13 |
| H20 | 1.40 | -0.06 | 0.52 | -1.96 | -1.65 | 0.25 |
| H21 | 0.40 | -0.68 | 1.52 | -0.87 | -2.08 | 1.54 |
| H22 | -0.53 | 0.34 | 0.46 | 0.06 | -3.95 | -1.24 |
| H23 | 0.72 | 2.40 | -0.09 | 0.43 | -0.70 | -1.69 |
| H24 | -0.24 | -0.05 | -0.98 | -1.04 | -1.58 | -2.04 |
| H25 | 0.30 | -0.66 | 1.01 | 0.56 | -2.29 | -3.61 |
| H26 | 0.77 | 0.49 | 0.64 | 1.78 | -2.43 | -2.59 |
| H27 | 1.31 | 0.41 | 0.66 | -2.25 | 0.52 | -0.55 |
| H28 | -1.81 | 2.19 | -1.66 | -1.67 | 2.87 | -0.35 |

FC(F)(F)c1ccc([C@H]2CC[C@H](CCl)C2)cc1

Energy above the relaxed shape: 0.52 eV

| atom | Fx (eV/Å) | Fy (eV/Å) | Fz (eV/Å) | x (Å) | y (Å) | z (Å) |
| --- | --- | --- | --- | --- | --- | --- |
| F1 | 0.00 | 0.00 | 0.01 | 2.10 | 3.68 | -3.70 |
| C2 | 0.01 | 0.02 | -0.02 | 2.59 | 2.46 | -3.47 |
| F3 | 0.00 | 0.00 | 0.01 | 3.84 | 2.61 | -3.02 |
| F4 | 0.00 | -0.01 | -0.01 | 2.69 | 1.84 | -4.66 |
| C5 | 0.01 | -0.03 | 0.02 | 1.74 | 1.67 | -2.52 |
| C6 | 0.00 | -0.01 | 0.01 | 2.14 | 0.39 | -2.18 |
| C7 | -0.01 | 0.02 | -0.01 | 1.38 | -0.36 | -1.29 |
| C8 | 0.03 | 0.01 | 0.00 | 0.22 | 0.16 | -0.73 |
| C9 | -0.13 | 0.17 | -0.05 | -0.62 | -0.62 | 0.25 |
| C10 | 0.03 | 0.00 | 0.04 | -0.12 | -2.00 | 0.66 |
| C11 | -0.03 | 0.03 | -0.02 | -1.02 | -2.34 | 1.85 |
| C12 | -0.13 | 0.10 | 0.01 | -1.20 | -1.01 | 2.61 |
| C13 | -0.04 | -0.03 | 0.00 | -2.59 | -0.83 | 3.18 |
| Cl14 | 0.00 | -0.02 | 0.02 | -3.85 | -0.73 | 1.91 |
| C15 | -2.25 | 2.44 | -0.14 | -0.79 | 0.09 | 1.61 |
| C16 | -0.01 | -0.01 | -0.02 | -0.17 | 1.45 | -1.09 |
| C17 | -0.02 | 0.01 | -0.01 | 0.58 | 2.21 | -1.97 |
| H18 | -0.01 | 0.00 | 0.00 | 3.04 | -0.03 | -2.61 |
| H19 | 0.01 | -0.01 | 0.01 | 1.70 | -1.37 | -1.04 |
| H20 | 0.00 | -0.02 | 0.00 | -1.62 | -0.74 | -0.18 |
| H21 | -0.01 | 0.01 | 0.00 | -0.17 | -2.73 | -0.14 |
| H22 | 0.00 | 0.00 | 0.00 | 0.92 | -1.93 | 0.99 |
| H23 | 0.00 | 0.01 | 0.00 | -1.99 | -2.69 | 1.48 |
| H24 | 0.01 | 0.00 | 0.01 | -0.60 | -3.13 | 2.49 |
| H25 | 0.01 | 0.03 | -0.01 | -0.53 | -0.99 | 3.47 |
| H26 | 0.01 | 0.01 | 0.00 | -2.67 | 0.10 | 3.75 |
| H27 | 0.01 | 0.01 | -0.01 | -2.87 | -1.66 | 3.82 |
| H28 | 2.64 | -2.88 | 0.17 | -1.66 | 1.07 | 1.56 |
| H29 | -0.14 | 0.15 | -0.01 | 0.18 | 0.52 | 1.90 |
| H30 | 0.00 | 0.01 | 0.01 | -1.08 | 1.87 | -0.67 |
| H31 | 0.00 | 0.00 | 0.00 | 0.27 | 3.21 | -2.24 |

O=C(O)CC(=O)SCB(O)O

Energy above the relaxed shape: 0.16 eV

| atom | Fx (eV/Å) | Fy (eV/Å) | Fz (eV/Å) | x (Å) | y (Å) | z (Å) |
| --- | --- | --- | --- | --- | --- | --- |
| O1 | 0.57 | -0.25 | 0.40 | -2.36 | 1.06 | -3.52 |
| C2 | -1.15 | 0.37 | -0.90 | -1.37 | 0.92 | -2.84 |
| O3 | 0.31 | -0.44 | -0.35 | -0.19 | 0.54 | -3.32 |
| C4 | -0.15 | 0.45 | 0.25 | -1.29 | 1.27 | -1.39 |
| C5 | 0.55 | -0.26 | 0.54 | -0.67 | 0.18 | -0.59 |
| O6 | -0.20 | -0.45 | -0.04 | -1.08 | -0.95 | -0.59 |
| S7 | -0.21 | 0.07 | -0.12 | 0.75 | 0.69 | 0.38 |
| C8 | -0.65 | -0.29 | -0.07 | 1.18 | -0.86 | 1.20 |
| B9 | 0.68 | -0.10 | -0.52 | 1.14 | -0.77 | 2.82 |
| O10 | -0.09 | -0.03 | -0.28 | 1.80 | -1.72 | 3.55 |
| O11 | 1.18 | -2.11 | 1.40 | 0.54 | 0.26 | 3.47 |
| H12 | 0.06 | 0.19 | 0.28 | -0.34 | 0.27 | -4.25 |
| H13 | 0.21 | 0.41 | 0.07 | -0.71 | 2.17 | -1.31 |
| H14 | 0.01 | -0.11 | -0.06 | -2.30 | 1.47 | -1.02 |
| H15 | 0.05 | 0.31 | 0.28 | 0.42 | -1.58 | 0.84 |
| H16 | 0.28 | 0.10 | 0.36 | 2.10 | -1.22 | 0.74 |
| H17 | -0.38 | 0.52 | 0.29 | 2.25 | -2.39 | 3.03 |
| H18 | -1.07 | 1.62 | -1.52 | 0.13 | 0.84 | 2.88 |